# Vibrations of Nc1nc(C2CC2)cs1, C6H8N2S (computed, isolated molecules, harmonic)

Vibrational wavenumbers, cm⁻¹: 42, 123, 180, 253, 284, 317, 355, 450, 531, 544, 602, 657, 696, 696, 714, 790, 836, 856, 895, 942, 978, 1052, 1077, 1084, 1123, 1134, 1180, 1203, 1228, 1284, 1344, 1427, 1472, 1515, 1570, 1586, 1649, 3148, 3154, 3174, 3235, 3248, 3264, 3567, 3679
Zero-point energy: 353.7 kJ/mol
Entropy at 298.15 K (vibrations below 60 cm^-1 counted as 60): 379.8 J/(mol K)
Rotational constants (GHz): 3.358, 0.892, 0.742